## Bonds broken and formed, computed (isolated molecules, 298.15 K, bond dissociation enthalpies in kcal/mol, machine-learned potential, ±0.5 kcal/mol)

CCCCCCCC(C)C + Cl (hydrogen chloride) → CC(C)CCCCCCCCl + [H][H] (hydrogen)
Broken: C-H in CCCCCCCC(C)C 101.4, Cl-H in Cl (hydrogen chloride) 103.0
Formed: C-Cl in CC(C)CCCCCCCCl 84.6, H-H in [H][H] (hydrogen) 104.1
ΔH = 204.4 - 188.7 = 15.7 kcal/mol